Bond dissociation enthalpies (calculated, gas phase, 298.15 K, ±3 kJ/mol)

CC(=O)CC1NC(=O)C1c1ccccc1

bond	radicals formed	bond dissociation enthalpy (kJ/mol)
C-C	acetyl radical (C[C]=O) + [CH2]C1NC(=O)C1c1ccccc1	355
C-C	methyl radical ([CH3]) + O=[C]CC1NC(=O)C1c1ccccc1	360
C-C	[CH2]C(C)=O + O=C1N[CH]C1c1ccccc1	361
C-H	CC(=O)CC1NC(=O)[C]1c1ccccc1 + hydrogen atom ([H])	364
C-H	CC(=O)[CH]C1NC(=O)C1c1ccccc1 + hydrogen atom ([H])	391
C-H	[CH2]C(=O)CC1NC(=O)C1c1ccccc1 + hydrogen atom ([H])	404
C-H	CC(=O)C[C]1NC(=O)C1c1ccccc1 + hydrogen atom ([H])	407
C-C	CC(=O)CC1[CH]C(=O)N1 + phenyl radical ([c]1ccccc1)	437
N-H	CC(=O)CC1[N]C(=O)C1c1ccccc1 + hydrogen atom ([H])	453
C-H	CC(=O)CC1NC(=O)C1c1[c]cccc1 + hydrogen atom ([H])	472
C-H	CC(=O)CC1NC(=O)C1c1c[c]ccc1 + hydrogen atom ([H])	472
C-H	CC(=O)CC1NC(=O)C1c1cc[c]cc1 + hydrogen atom ([H])	473

C#CCC=COC[SiH3]

bond	radicals formed	bond dissociation enthalpy (kJ/mol)
C-O	C#CCC=C[O] + [CH2][SiH3]	234
C-H	C#C[CH]C=COC[SiH3] + hydrogen atom ([H])	326
C-Si	C#CCC=CO[CH2] + [SiH3]	337
C-C	C#C[CH2] + [CH]=COC[SiH3]	381
C-H	C#CCC=CO[CH][SiH3] + hydrogen atom ([H])	384
Si-H	C#CCC=COC[SiH2] + hydrogen atom ([H])	389
C-O	[CH]=CCC#C + [O]C[SiH3]	391
C-C	[C]#C + [CH2]C=COC[SiH3]	457
C-H	C#CCC=[C]OC[SiH3] + hydrogen atom ([H])	460
C-H	C#CC[C]=COC[SiH3] + hydrogen atom ([H])	465
C-H	[C]#CCC=COC[SiH3] + hydrogen atom ([H])	558

Cc1ccc(C2=CC3C=CCC2C3)cc1

bond	radicals formed	bond dissociation enthalpy (kJ/mol)
C-H	Cc1ccc(C2=CC3C=C[CH]C2C3)cc1 + hydrogen atom ([H])	351
C-H	[CH2]c1ccc(C2=CC3C=CCC2C3)cc1 + hydrogen atom ([H])	367
C-H	Cc1ccc(C2=CC3C=CC[C]2C3)cc1 + hydrogen atom ([H])	426
C-H	Cc1ccc(C2=CC3[CH]C2CC=C3)cc1 + hydrogen atom ([H])	430
C-H	Cc1ccc(C2=C[C]3C=CCC2C3)cc1 + hydrogen atom ([H])	432
C-C	methyl radical ([CH3]) + [c]1ccc(C2=CC3C=CCC2C3)cc1	433
C-H	Cc1ccc(C2=CC3C=[C]CC2C3)cc1 + hydrogen atom ([H])	456
C-H	Cc1ccc(C2=CC3[C]=CCC2C3)cc1 + hydrogen atom ([H])	460
C-H	Cc1c[c]c(C2=CC3C=CCC2C3)cc1 + hydrogen atom ([H])	469
C-H	Cc1[c]cc(C2=CC3C=CCC2C3)cc1 + hydrogen atom ([H])	469
C-H	Cc1ccc(C2=[C]C3C=CCC2C3)cc1 + hydrogen atom ([H])	474
C-C	Cc1cc[c]cc1 + [C]1=CC2C=CCC1C2	508